# Computed conformers (gas phase, atoms numbered as in the SMILES, hydrogens last, ±0.4 kJ/mol)

## COc1ccc(CC(=O)O/N=C\CCO)cc1

conformer: shape | ΔE (kJ/mol)
1: C1-O2-C3-C4 179°; C5-C6-C7-C8 104°; C6-C7-C8-O9 118°; C7-C8-O10-N11 178°; C8-O10-N11-C12 -158° | 0.0
2: C1-O2-C3-C4 -2°; C5-C6-C7-C8 99°; C6-C7-C8-O9 99°; C7-C8-O10-N11 169°; C8-O10-N11-C12 169° | 0.1
3: C1-O2-C3-C4 180°; C5-C6-C7-C8 96°; C6-C7-C8-O9 101°; C7-C8-O10-N11 170°; C8-O10-N11-C12 169° | 0.9
4: C1-O2-C3-C4 0°; C5-C6-C7-C8 116°; C6-C7-C8-O9 99°; C7-C8-O10-N11 -6°; C8-O10-N11-C12 172° | 0.9
5: C1-O2-C3-C4 0°; C5-C6-C7-C8 120°; C6-C7-C8-O9 101°; C7-C8-O10-N11 -7°; C8-O10-N11-C12 170° | 1.8

## CN[C@@H]1C[C@@H](Oc2c(C)cccc2CCO)CC[C@@H]2CCS[C@H]21

1: C1-N2-C3-C4 -72°; C4-C5-O6-C7 -47°; C5-O6-C7-C8 -64°; C12-C13-C14-C15 76°; C13-C14-C15-O16 177° | 0.0
2: C1-N2-C3-C4 66°; C4-C5-O6-C7 -71°; C5-O6-C7-C8 106°; C12-C13-C14-C15 103°; C13-C14-C15-O16 78° | 0.4
3: C1-N2-C3-C4 -174°; C4-C5-O6-C7 -93°; C5-O6-C7-C8 -76°; C12-C13-C14-C15 57°; C13-C14-C15-O16 77°; hydrogen bond O16-H···N2 1.98 Å | 2.0
4: C1-N2-C3-C4 63°; C4-C5-O6-C7 157°; C5-O6-C7-C8 66°; C12-C13-C14-C15 113°; C13-C14-C15-O16 161°; hydrogen bond O16-H···N2 2.10 Å | 3.9
5: C1-N2-C3-C4 66°; C4-C5-O6-C7 -143°; C5-O6-C7-C8 75°; C12-C13-C14-C15 110°; C13-C14-C15-O16 82° | 11.1

## CN[C@@H]1C[C@H](Oc2c(C)cccc2CCO)CC[C@@H]2CCS[C@@H]21

1: C1-N2-C3-C4 -69°; C4-C5-O6-C7 69°; C5-O6-C7-C8 74°; C12-C13-C14-C15 107°; C13-C14-C15-O16 81° | 0.0
2: C1-N2-C3-C4 -67°; C4-C5-O6-C7 74°; C5-O6-C7-C8 73°; C12-C13-C14-C15 103°; C13-C14-C15-O16 80° | 3.0
3: C1-N2-C3-C4 -70°; C4-C5-O6-C7 63°; C5-O6-C7-C8 -109°; C12-C13-C14-C15 63°; C13-C14-C15-O16 66° | 8.4
4: C1-N2-C3-C4 -67°; C4-C5-O6-C7 176°; C5-O6-C7-C8 -69°; C12-C13-C14-C15 49°; C13-C14-C15-O16 59° | 15.1

## OC(O)(C[C@@H]1CO1)[C@@H]1CO1

1: H11-O1-C2-O3 -68°; O1-C2-O3-H12 -76°; O1-C2-C4-C5 54°; C2-C4-C5-C6 133°; O1-C2-C8-C9 35°; hydrogen bond O3-H···O7 2.03 Å | 0.0
2: H11-O1-C2-O3 -78°; O1-C2-O3-H12 -44°; O1-C2-C4-C5 179°; C2-C4-C5-C6 148°; O1-C2-C8-C9 39°; hydrogen bond O1-H···O10 2.10 Å | 3.8
3: H11-O1-C2-O3 -87°; O1-C2-O3-H12 -42°; O1-C2-C4-C5 -64°; C2-C4-C5-C6 131°; O1-C2-C8-C9 12°; hydrogen bond O1-H···O7 1.94 Å | 4.2
4: H11-O1-C2-O3 -70°; O1-C2-O3-H12 -55°; O1-C2-C4-C5 -58°; C2-C4-C5-C6 -97°; O1-C2-C8-C9 34°; hydrogen bond O1-H···O10 2.18 Å | 8.3

## OC(O)(C[C@@H]1CO1)[C@H]1CO1

1: H11-O1-C2-O3 71°; O1-C2-O3-H12 76°; O1-C2-C4-C5 -66°; C2-C4-C5-C6 34°; O1-C2-C8-C9 -36°; hydrogen bond O1-H···O10 2.16 Å; hydrogen bond O3-H···O7 1.90 Å | 0.0
2: H11-O1-C2-O3 50°; O1-C2-O3-H12 76°; O1-C2-C4-C5 -180°; C2-C4-C5-C6 150°; O1-C2-C8-C9 -156°; hydrogen bond O3-H···O10 2.11 Å | 2.0
3: H11-O1-C2-O3 49°; O1-C2-O3-H12 84°; O1-C2-C4-C5 -69°; C2-C4-C5-C6 33°; O1-C2-C8-C9 108°; hydrogen bond O3-H···O7 1.84 Å | 6.3
4: H11-O1-C2-O3 73°; O1-C2-O3-H12 56°; O1-C2-C4-C5 -60°; C2-C4-C5-C6 -94°; O1-C2-C8-C9 -38°; hydrogen bond O1-H···O10 2.16 Å | 7.8
5: H11-O1-C2-O3 75°; O1-C2-O3-H12 48°; O1-C2-C4-C5 179°; C2-C4-C5-C6 -97°; O1-C2-C8-C9 -40°; hydrogen bond O1-H···O10 2.13 Å | 8.8

## NC(=O)/C=C(\O)CCl

1: H9-N1-C2-O3 179°; N1-C2-C4-C5 180°; C4-C5-O6-H12 0°; C4-C5-C7-Cl8 0°; hydrogen bond O6-H···O3 1.64 Å | 0.0
2: H9-N1-C2-O3 -172°; N1-C2-C4-C5 180°; C4-C5-O6-H12 1°; C4-C5-C7-Cl8 -108°; hydrogen bond O6-H···O3 1.67 Å | 4.3